## Heats of reaction (calculated, gas phase, 298.15 K, ±0.7 kcal/mol)

{"reaction": "CS(=O)(=O)C1C(=O)OC(=O)C1Cl + hydrogen chloride (Cl) ⇌ CS(=O)(=O)C1CC(=O)OC1=O + chlorine (ClCl)", "type": "reverse of the chlorination of a saturated carbon", "heat_of_reaction_kcal_per_mol": 22.0}
{"reaction": "CSc1onc(CO)c1Cl + hydrogen chloride (Cl) ⇌ CSc1cc(CO)no1 + chlorine (ClCl)", "type": "reverse of the chlorination of the aromatic ring", "heat_of_reaction_kcal_per_mol": 24.9}